**Enthalpies of isomers, computed (isolated molecules, 298.15 K, machine-learned potential, ±1.1 kJ/mol)**

C10H12

{"isomer": "C#CC/C=C(\\C=C)C1CC1", "delta_h_relative_to_the_lowest_isomer_listed_kj_per_mol": 2.1}
{"isomer": "C#CC/C=C(/C=C)C1CC1", "delta_h_relative_to_the_lowest_isomer_listed_kj_per_mol": 0.0}

C13H25NOS

{"isomer": "CC[C@@H]1CS[C@]2(CN)CCCC[C@@H]2[C@@H]1OC", "delta_h_relative_to_the_lowest_isomer_listed_kj_per_mol": 8.8}
{"isomer": "CC[C@@H]1CS[C@@]2(CN)CCCC[C@H]2[C@@H]1OC", "delta_h_relative_to_the_lowest_isomer_listed_kj_per_mol": 6.7}
{"isomer": "CC[C@@H]1CS[C@@]2(CN)CCCC[C@@H]2[C@@H]1OC", "delta_h_relative_to_the_lowest_isomer_listed_kj_per_mol": 1.6}
{"isomer": "CC[C@@H]1CS[C@@]2(CN)CCCC[C@@H]2[C@H]1OC", "delta_h_relative_to_the_lowest_isomer_listed_kj_per_mol": 0.0}

C14H18N2O3

{"isomer": "COC(=O)[C@@H](c1cc(/C=N\\O)ccn1)C1CCCC1", "delta_h_relative_to_the_lowest_isomer_listed_kj_per_mol": 9.9}
{"isomer": "COC(=O)[C@@H](c1cc(/C=N/O)ccn1)C1CCCC1", "delta_h_relative_to_the_lowest_isomer_listed_kj_per_mol": 0.0}